Tautomeric equilibria (calculated, isolated molecules, 298.15 K, machine-learned potential, ±0.3 kcal/mol)

tautomer A,tautomer B,ΔH (A to B) (kcal/mol),ΔG (A to B) (kcal/mol)
CC(C)c1cocc1S,CC(C)C1=COCC1=S,3.1,3.3
CC(=O)C=C(O)Br,C=C(O)CC(=O)Br,6.3,6.0
CC(=O)C=C(O)Br,CC(O)=CC(=O)Br,-7.6,-7.3
CC(=O)C=C(O)Br,C=C(O)C=C(O)Br,18.8,19.1
CC(=O)C=C(O)Br,CC(=O)CC(=O)Br,-4.1,-5.2
CC(=O)OC(O)S,C=C(O)OC(O)S,26.8,27.0
C=CCNC=CC#N,C=CCN=CCC#N,4.2,3.7